**Computed bond lengths and angles of CC(=O)CC(=O)O/N=C\P(C)C (isolated molecules, atoms numbered as in the SMILES, hydrogens last)**

bond	length (Å)
C1-C2	1.502
C2=O3	1.208
C2-C4	1.521
C4-C5	1.504
C5=O6	1.195
C5-O7	1.367
O7-N8	1.419
N8=C9	1.278
C9-P10	1.823
P10-C11	1.839
P10-C12	1.837

angle	value (degrees)
C1-C2-O3	123.0
C1-C2-C4	115.8
O3-C2-C4	121.2
C2-C4-C5	111.9
C4-C5-O6	125.3
C4-C5-O7	116.9
O6-C5-O7	117.8
C5-O7-N8	113.7
O7-N8-C9	109.3
N8-C9-P10	128.5
C9-P10-C11	96.6
C9-P10-C12	101.6
C11-P10-C12	99.8